# Heats of reaction, calculated (isolated molecules, 298.15 K, ±0.7 kcal/mol)

| reaction | type | ΔH (kcal/mol) |
| --- | --- | --- |
| Oc1ccnc(C(F)(F)F)n1 + chlorine, ClCl ⇌ Oc1nc(C(F)(F)F)ncc1Cl + hydrogen chloride, Cl | chlorination of the aromatic ring | -25.3 |
| Oc1ccnc(C(F)(F)F)n1 + nitric acid, O[N+](=O)[O-] ⇌ O=[N+]([O-])c1cc(O)nc(C(F)(F)F)n1 + water, O | nitration of the aromatic ring with nitric acid | -24.1 |
| Oc1ccnc(C(F)(F)F)n1 + methane, C ⇌ Cc1nccc(O)n1 + fluoroform, FC(F)F | exchange of groups with methane | -1.5 |
| Oc1ccnc(C(F)(F)F)n1 + nitric acid, O[N+](=O)[O-] ⇌ O=[N+]([O-])c1cnc(C(F)(F)F)nc1O + water, O | nitration of the aromatic ring with nitric acid | -23.4 |
| Oc1ccnc(C(F)(F)F)n1 + chlorine, ClCl ⇌ Oc1cc(Cl)nc(C(F)(F)F)n1 + hydrogen chloride, Cl | chlorination of the aromatic ring | -29.3 |
| Oc1ccnc(Cl)n1 + chlorine, ClCl ⇌ Oc1nc(Cl)ncc1Cl + hydrogen chloride, Cl | chlorination of the aromatic ring | -25.1 |
| Oc1ccnc(Cl)n1 + nitric acid, O[N+](=O)[O-] ⇌ O=[N+]([O-])c1cnc(Cl)nc1O + water, O | nitration of the aromatic ring with nitric acid | -24.7 |
| Oc1ccnc(Cl)n1 + chlorine, ClCl ⇌ Oc1cc(Cl)nc(Cl)n1 + hydrogen chloride, Cl | chlorination of the aromatic ring | -29.5 |
| Oc1ccnc(Cl)n1 + nitric acid, O[N+](=O)[O-] ⇌ O=[N+]([O-])c1cc(O)nc(Cl)n1 + water, O | nitration of the aromatic ring with nitric acid | -24.7 |
| Oc1ccnc(F)n1 + nitric acid, O[N+](=O)[O-] ⇌ O=[N+]([O-])c1cnc(F)nc1O + water, O | nitration of the aromatic ring with nitric acid | -25.0 |
| Oc1ccnc(F)n1 + nitric acid, O[N+](=O)[O-] ⇌ O=[N+]([O-])c1cc(O)nc(F)n1 + water, O | nitration of the aromatic ring with nitric acid | -24.5 |
| Oc1ccnc(F)n1 + chlorine, ClCl ⇌ Oc1cc(Cl)nc(F)n1 + hydrogen chloride, Cl | chlorination of the aromatic ring | -29.4 |
| Oc1ccnc(F)n1 + chlorine, ClCl ⇌ Oc1nc(F)ncc1Cl + hydrogen chloride, Cl | chlorination of the aromatic ring | -24.8 |
| Oc1nccc(Br)n1 + chlorine, ClCl ⇌ Oc1ncc(Cl)c(Br)n1 + hydrogen chloride, Cl | chlorination of the aromatic ring | -25.1 |
| Oc1nccc(Br)n1 + nitric acid, O[N+](=O)[O-] ⇌ O=[N+]([O-])c1cc(Br)nc(O)n1 + water, O | nitration of the aromatic ring with nitric acid | -24.9 |
| Oc1nccc(Br)n1 + nitric acid, O[N+](=O)[O-] ⇌ O=[N+]([O-])c1cnc(O)nc1Br + water, O | nitration of the aromatic ring with nitric acid | -20.2 |
| Oc1nccc(Br)n1 + chlorine, ClCl ⇌ Oc1nc(Cl)cc(Br)n1 + hydrogen chloride, Cl | chlorination of the aromatic ring | -29.8 |
| Oc1nccc(Br)n1 + hydrogen chloride, Cl ⇌ Oc1nccc(Cl)n1 + hydrogen bromide, Br | exchange of bromine for chlorine | 0.4 |
| Oc1nccc(C(F)(F)F)n1 + chlorine, ClCl ⇌ Oc1ncc(Cl)c(C(F)(F)F)n1 + hydrogen chloride, Cl | chlorination of the aromatic ring | -23.1 |
| Oc1nccc(C(F)(F)F)n1 + chlorine, ClCl ⇌ Oc1nc(Cl)cc(C(F)(F)F)n1 + hydrogen chloride, Cl | chlorination of the aromatic ring | -29.6 |
| Oc1nccc(C(F)(F)F)n1 + nitric acid, O[N+](=O)[O-] ⇌ O=[N+]([O-])c1cc(C(F)(F)F)nc(O)n1 + water, O | nitration of the aromatic ring with nitric acid | -23.4 |
| Oc1nccc(C(F)(F)F)n1 + nitric acid, O[N+](=O)[O-] ⇌ O=[N+]([O-])c1cnc(O)nc1C(F)(F)F + water, O | nitration of the aromatic ring with nitric acid | -18.2 |
| Oc1nccc(Cl)n1 + nitric acid, O[N+](=O)[O-] ⇌ O=[N+]([O-])c1cnc(O)nc1Cl + water, O | nitration of the aromatic ring with nitric acid | -20.2 |
| Oc1nccc(Cl)n1 + nitric acid, O[N+](=O)[O-] ⇌ O=[N+]([O-])c1cc(Cl)nc(O)n1 + water, O | nitration of the aromatic ring with nitric acid | -24.9 |
| Oc1nccc(Cl)n1 + chlorine, ClCl ⇌ Oc1ncc(Cl)c(Cl)n1 + hydrogen chloride, Cl | chlorination of the aromatic ring | -25.0 |
| Oc1nccc(Cl)n1 + chlorine, ClCl ⇌ Oc1nc(Cl)cc(Cl)n1 + hydrogen chloride, Cl | chlorination of the aromatic ring | -29.7 |
| Oc1nccc(F)n1 + chlorine, ClCl ⇌ Oc1ncc(Cl)c(F)n1 + hydrogen chloride, Cl | chlorination of the aromatic ring | -23.9 |
| Oc1nccc(F)n1 + chlorine, ClCl ⇌ Oc1nc(F)cc(Cl)n1 + hydrogen chloride, Cl | chlorination of the aromatic ring | -29.3 |
| Oc1nccc(F)n1 + nitric acid, O[N+](=O)[O-] ⇌ O=[N+]([O-])c1cnc(O)nc1F + water, O | nitration of the aromatic ring with nitric acid | -20.0 |
| Oc1nccc(F)n1 + nitric acid, O[N+](=O)[O-] ⇌ O=[N+]([O-])c1cc(F)nc(O)n1 + water, O | nitration of the aromatic ring with nitric acid | -24.7 |
| Oc1nccc(S)n1 + nitric acid, O[N+](=O)[O-] ⇌ O=[N+]([O-])c1cnc(O)nc1S + water, O | nitration of the aromatic ring with nitric acid | -25.7 |
| Oc1nccc(S)n1 + nitric acid, O[N+](=O)[O-] ⇌ O=[N+]([O-])c1cc(S)nc(O)n1 + water, O | nitration of the aromatic ring with nitric acid | -26.0 |
| Oc1nccc(S)n1 + chlorine, ClCl ⇌ Oc1nc(S)cc(Cl)n1 + hydrogen chloride, Cl | chlorination of the aromatic ring | -30.2 |
| Oc1nccc(S)n1 + chlorine, ClCl ⇌ Oc1ncc(Cl)c(S)n1 + hydrogen chloride, Cl | chlorination of the aromatic ring | -26.8 |